Calculated geometry (isolated molecules, Å, at the energy minimum)

COC(=O)c1[nH]c2cncnc2c1O[C@H]1C[C@H](Br)CN1, C12H13BrN4O3:

33
COC(=O)c1[nH]c2cncnc2c1O[C@H]1C[C@H](Br)CN1
C 2.150 -2.651 2.987
H 3.153 -2.256 2.879
H 1.832 -2.622 4.025
C -3.436 1.351 -1.050
C 0.808 1.323 -0.644
H 2.868 0.924 -0.240
H 0.126 2.142 -0.433
H 2.096 -3.674 2.625
H 2.476 2.645 -0.095
C 2.603 1.860 -2.141
O 0.683 0.358 0.419
H -2.568 -2.260 1.933
H -3.736 2.144 -1.721
N -2.167 -1.507 1.402
H -0.254 1.213 -2.367
O -0.437 -3.047 2.848
C -0.811 -1.243 1.404
C 1.739 0.758 -2.739
C -0.544 -0.155 0.592
C -4.114 -0.415 0.234
H 3.659 1.793 -2.381
H 1.513 0.901 -3.792
N -4.438 0.569 -0.589
C -1.811 0.262 0.060
C 2.280 1.741 -0.663
O 1.318 -1.799 2.189
N -2.145 1.261 -0.782
N 0.525 0.744 -1.931
H -4.914 -1.047 0.602
C 0.026 -2.120 2.218
H 2.277 -0.188 -2.627
C -2.784 -0.610 0.596
Br 2.025 3.604 -2.818

Rotational constants (GHz): 0.388, 0.160, 0.117

CC(C)C=C=CCc1ccc([N+](=O)[O-])cc1, C13H15NO2:

31
CC(C)C=C=CCc1ccc([N+](=O)[O-])cc1
C 1.353 -1.105 -1.948
H 1.075 0.920 -1.248
H -2.998 -0.015 0.369
H 2.407 0.736 -2.396
C 0.231 1.685 1.651
C 2.296 -1.523 -0.832
H -0.791 -1.314 -2.480
H 1.123 2.182 1.996
H -0.990 -3.666 0.661
C -0.704 2.388 0.909
C -1.397 -1.744 1.706
O 0.589 4.292 1.019
H -0.857 -2.061 2.600
C -1.871 1.802 0.443
O -1.296 4.402 -0.042
C -0.506 -2.090 -0.595
H -2.455 -1.938 1.893
C -0.940 -2.590 0.534
H 0.705 -0.222 2.498
H 1.675 -1.585 -2.878
C -0.072 -1.531 -1.695
C -0.016 0.346 1.925
N -0.452 3.801 0.606
H 0.737 0.718 -2.969
C -1.176 -0.279 1.470
H -2.572 2.388 -0.129
H 2.272 -2.601 -0.672
C -2.098 0.464 0.731
C 1.395 0.409 -2.158
H 2.014 -1.038 0.104
H 3.318 -1.232 -1.071

Rotational constants (GHz): 0.761, 0.365, 0.299

C=CO[C@H](/C=C/Cl)c1ccc(N)cc1, C11H12ClNO:

26
C=CO[C@H](/C=C/Cl)c1ccc(N)cc1
H -1.363 -1.764 0.346
H 1.375 -2.226 -0.654
H -2.190 1.356 -0.752
H 2.950 -0.485 -2.662
C -0.875 -0.608 2.078
H 3.116 -2.425 -1.248
H -1.255 0.260 -3.473
C -2.147 1.175 -1.815
H -1.417 -1.257 2.753
N -0.275 0.829 3.937
H 1.052 1.690 -0.344
Cl -3.371 1.994 -2.713
C -0.204 0.508 2.581
C 0.508 1.047 0.334
C 0.490 1.332 1.691
C -0.182 -0.355 -1.647
H -0.456 0.045 4.541
C -0.844 -0.889 0.719
O 1.043 -0.004 -2.293
H -0.349 -1.429 -1.797
C -1.246 0.394 -2.399
H 0.494 1.383 4.274
C 2.107 -0.818 -2.074
C 2.183 -1.885 -1.280
C -0.158 -0.067 -0.169
H 1.014 2.200 2.068

Rotational constants (GHz): 0.660, 0.423, 0.290

c1ccc(OCc2cccc([C@H]3CO3)c2)cc1, C15H14O2:

31
c1ccc(OCc2cccc([C@H]3CO3)c2)cc1
C 0.554 0.469 -4.003
C 0.757 -2.332 -0.126
O 1.387 -1.647 -1.194
H -2.151 -1.317 3.366
C 0.951 1.994 2.378
C -0.793 -0.849 -1.951
H 1.974 2.089 2.032
C -1.322 -0.994 2.751
C 1.266 -0.276 -3.077
H -1.088 0.891 3.766
H -1.314 -2.782 1.562
H 1.084 0.977 -4.795
C -0.834 0.564 -3.916
H -1.330 -1.334 -1.151
H 0.568 4.159 2.130
C 0.138 3.213 2.433
H -1.388 1.147 -4.637
C 0.331 0.660 2.180
H 1.538 -2.970 0.282
H -2.570 -0.028 -2.809
C 0.222 -1.416 0.946
C -1.495 -0.097 -2.892
C 0.811 -0.176 1.177
C -0.849 -1.820 1.737
C -0.737 0.245 2.974
H -0.937 3.117 2.342
H 1.640 0.141 0.556
O 0.693 2.648 3.621
C 0.593 -0.938 -2.049
H 2.341 -0.363 -3.130
H -0.041 -2.977 -0.504

Rotational constants (GHz): 0.739, 0.286, 0.247